Calculated conformers (isolated molecules, atoms numbered as in the SMILES, hydrogens last, from a machine-learned potential, ±0.004 eV)

**C=CC/C=C/O[C@@H](C=C)c1ccco1**

conformer	shape	energy above the lowest (eV)
1	C1-C2-C3-C4 9°; C2-C3-C4-C5 -117°; C4-C5-O6-C7 0°; C5-O6-C7-C8 165°; O6-C7-C8-C9 128°	0.000
2	C1-C2-C3-C4 -119°; C2-C3-C4-C5 -119°; C4-C5-O6-C7 1°; C5-O6-C7-C8 164°; O6-C7-C8-C9 127°	0.030
3	C1-C2-C3-C4 116°; C2-C3-C4-C5 117°; C4-C5-O6-C7 2°; C5-O6-C7-C8 167°; O6-C7-C8-C9 -128°	0.040
4	C1-C2-C3-C4 -9°; C2-C3-C4-C5 117°; C4-C5-O6-C7 2°; C5-O6-C7-C8 77°; O6-C7-C8-C9 -129°	0.056
5	C1-C2-C3-C4 116°; C2-C3-C4-C5 -14°; C4-C5-O6-C7 4°; C5-O6-C7-C8 163°; O6-C7-C8-C9 128°	0.060

**C=CC/C=C\O[C@@H](C=C)c1ccco1**

conformer	shape	energy above the lowest (eV)
1	C1-C2-C3-C4 -6°; C2-C3-C4-C5 111°; C4-C5-O6-C7 -162°; C5-O6-C7-C8 79°; O6-C7-C8-C9 7°	0.000
2	C1-C2-C3-C4 -8°; C2-C3-C4-C5 114°; C4-C5-O6-C7 -160°; C5-O6-C7-C8 78°; O6-C7-C8-C9 7°	0.047
3	C1-C2-C3-C4 9°; C2-C3-C4-C5 -110°; C4-C5-O6-C7 -173°; C5-O6-C7-C8 174°; O6-C7-C8-C9 -122°	0.054
4	C1-C2-C3-C4 119°; C2-C3-C4-C5 113°; C4-C5-O6-C7 -169°; C5-O6-C7-C8 -60°; O6-C7-C8-C9 141°	0.082
5	C1-C2-C3-C4 119°; C2-C3-C4-C5 117°; C4-C5-O6-C7 -166°; C5-O6-C7-C8 -56°; O6-C7-C8-C9 124°	0.085

**C[C@@H](Oc1cnoc1)SCN(C)C**

conformer	shape	energy above the lowest (eV)
1	C1-C2-O3-C4 -136°; C2-O3-C4-C5 174°; C1-C2-S9-C10 172°; C2-S9-C10-N11 -65°; S9-C10-N11-C12 171°	0.000
2	C1-C2-O3-C4 -98°; C2-O3-C4-C5 -52°; C1-C2-S9-C10 179°; C2-S9-C10-N11 -61°; S9-C10-N11-C12 -69°	0.022
3	C1-C2-O3-C4 -162°; C2-O3-C4-C5 -3°; C1-C2-S9-C10 -65°; C2-S9-C10-N11 -123°; S9-C10-N11-C12 -63°	0.022
4	C1-C2-O3-C4 60°; C2-O3-C4-C5 -164°; C1-C2-S9-C10 174°; C2-S9-C10-N11 -65°; S9-C10-N11-C12 163°	0.024
5	C1-C2-O3-C4 -165°; C2-O3-C4-C5 11°; C1-C2-S9-C10 95°; C2-S9-C10-N11 73°; S9-C10-N11-C12 73°	0.028

**CCCOC(=O)[C@@H](O)Cl**

conformer	shape	energy above the lowest (eV)
1	C1-C2-C3-O4 -58°; C2-C3-O4-C5 -80°; C3-O4-C5-O6 -6°; O4-C5-C7-O8 161°; C5-C7-O8-H18 27°; hydrogen bond O8-H···O6 2.14 Å	0.000
2	C1-C2-C3-O4 65°; C2-C3-O4-C5 -170°; C3-O4-C5-O6 -3°; O4-C5-C7-O8 162°; C5-C7-O8-H18 28°; hydrogen bond O8-H···O6 2.14 Å	0.010

**OCCOCC1CC1**

conformer	shape	energy above the lowest (eV)
1	H9-O1-C2-C3 -50°; O1-C2-C3-O4 60°; C2-C3-O4-C5 -177°; C3-O4-C5-C6 -180°; O4-C5-C6-C7 -84°	0.000
2	H9-O1-C2-C3 -51°; O1-C2-C3-O4 60°; C2-C3-O4-C5 -168°; C3-O4-C5-C6 -69°; O4-C5-C6-C7 161°	0.010
3	H9-O1-C2-C3 -42°; O1-C2-C3-O4 55°; C2-C3-O4-C5 85°; C3-O4-C5-C6 -175°; O4-C5-C6-C7 154°; hydrogen bond O1-H···O4 2.26 Å	0.054
4	H9-O1-C2-C3 -42°; O1-C2-C3-O4 55°; C2-C3-O4-C5 83°; C3-O4-C5-C6 -177°; O4-C5-C6-C7 -82°; hydrogen bond O1-H···O4 2.28 Å	0.066
5	H9-O1-C2-C3 -49°; O1-C2-C3-O4 59°; C2-C3-O4-C5 -179°; C3-O4-C5-C6 -105°; O4-C5-C6-C7 30°	0.097

**COC(=O)CCc1cccc(NC(C)=O)c1**

conformer	shape	energy above the lowest (eV)
1	C1-O2-C3-O4 -1°; O2-C3-C5-C6 151°; C3-C5-C6-C7 -70°; C5-C6-C7-C8 -86°; C10-C11-N12-C13 1°	0.000
2	C1-O2-C3-O4 0°; O2-C3-C5-C6 -155°; C3-C5-C6-C7 70°; C5-C6-C7-C8 84°; C10-C11-N12-C13 2°	0.005
3	C1-O2-C3-O4 0°; O2-C3-C5-C6 154°; C3-C5-C6-C7 -69°; C5-C6-C7-C8 99°; C10-C11-N12-C13 -173°	0.015
4	C1-O2-C3-O4 0°; O2-C3-C5-C6 -179°; C3-C5-C6-C7 -179°; C5-C6-C7-C8 96°; C10-C11-N12-C13 -179°	0.041
5	C1-O2-C3-O4 0°; O2-C3-C5-C6 180°; C3-C5-C6-C7 179°; C5-C6-C7-C8 -81°; C10-C11-N12-C13 3°	0.052